Conformers (calculated, gas phase, atoms numbered as in the SMILES, hydrogens last, machine-learned potential, ±0.4 kJ/mol):

CC(C)(C)[C@H](CO)c1ccnc(S(=O)(=O)c2ccncc2)c1

conformer	shape	ΔE (kJ/mol)
1	C1-C2-C5-C6 -43°; C2-C5-C6-O7 -56°; C5-C6-O7-H35 -169°; C2-C5-C8-C9 -97°; N11-C12-S13-O14 171°	0.0
2	C1-C2-C5-C6 -43°; C2-C5-C6-O7 -57°; C5-C6-O7-H35 -169°; C2-C5-C8-C9 -97°; N11-C12-S13-O14 172°	0.0
3	C1-C2-C5-C6 63°; C2-C5-C6-O7 179°; C5-C6-O7-H35 -67°; C2-C5-C8-C9 -99°; N11-C12-S13-O14 -173°	0.3
4	C1-C2-C5-C6 -174°; C2-C5-C6-O7 -177°; C5-C6-O7-H35 -64°; C2-C5-C8-C9 86°; N11-C12-S13-O14 -172°	0.9

CC[C@H](CC=O)COC

conformer	shape	ΔE (kJ/mol)
1	C1-C2-C3-C4 -180°; C2-C3-C4-C5 164°; C3-C4-C5-O6 -3°; C2-C3-C7-O8 58°; C3-C7-O8-C9 179°	0.0
2	C1-C2-C3-C4 -66°; C2-C3-C4-C5 169°; C3-C4-C5-O6 -7°; C2-C3-C7-O8 66°; C3-C7-O8-C9 -180°	1.5
3	C1-C2-C3-C4 -57°; C2-C3-C4-C5 -61°; C3-C4-C5-O6 -1°; C2-C3-C7-O8 -179°; C3-C7-O8-C9 -179°	3.7
4	C1-C2-C3-C4 -171°; C2-C3-C4-C5 69°; C3-C4-C5-O6 -120°; C2-C3-C7-O8 -176°; C3-C7-O8-C9 179°	4.5
5	C1-C2-C3-C4 -59°; C2-C3-C4-C5 90°; C3-C4-C5-O6 9°; C2-C3-C7-O8 -176°; C3-C7-O8-C9 179°	4.7